# Calculated enthalpies of isomers (gas phase, 298.15 K)

## C6H8ClN7O6 (±1.3 kJ/mol)

| isomer | enthalpy above the lowest of these (kJ/mol) |
| --- | --- |
| CO/N=C(\n1nnnc1[N+](=O)[O-])[C@](O)(Cl)C(=O)OCN | 0.0 |
| CO/N=C(/n1nnnc1[N+](=O)[O-])[C@](O)(Cl)C(=O)OCN | 6.4 |

## C16H18 (±3 kJ/mol)

| isomer | enthalpy above the lowest of these (kJ/mol) |
| --- | --- |
| c1ccc2c3c(ccc2c1)CCCCCC3 | 0.0 |
| C[C@H]1CC[C@@H]1Cc1ccc2ccccc2c1 | 44.2 |

## C4H2BrNO3 (±1.7 kJ/mol)

| isomer | enthalpy above the lowest of these (kJ/mol) |
| --- | --- |
| O=C(O)c1coc(Br)n1 | 0.0 |
| O=C(O)c1ocnc1Br | 2.0 |
| O=C(O)c1nc(Br)co1 | 8.6 |
| O=C(O)c1cc(Br)no1 | 102.1 |
| O=C(O)c1cc(Br)on1 | 103.9 |
| O=NOc1ccc(Br)o1 | 328.1 |
| O=[N+]([O-])c1ccc(Br)o1 | 349.2 |
| O=[N+]([O-])c1cocc1Br | 352.5 |

## C4H8O3S (±1.5 kJ/mol)

| isomer | enthalpy above the lowest of these (kJ/mol) |
| --- | --- |
| C[S@](=O)CCC(=O)O | 0.0 |
| COCC(=O)OCS | 42.7 |

## C6H5NO4 (±0.9 kJ/mol)

| isomer | enthalpy above the lowest of these (kJ/mol) |
| --- | --- |
| C#C[C@H]1C[C@H]([N+](=O)[O-])OC1=O | 0.0 |
| C#C[C@H]1C[C@@H]([N+](=O)[O-])OC1=O | 6.6 |

## C17H25F3NOPS (±1.4 kJ/mol)

| isomer | enthalpy above the lowest of these (kJ/mol) |
| --- | --- |
| CSc1ccccc1O[C@H]1CCC[C@H]([P@](C)[C@@H](F)NCC(F)F)C1 | 0.0 |
| CSc1ccccc1O[C@H]1CCC[C@H]([P@@](C)[C@H](F)NCC(F)F)C1 | 0.4 |
| CSc1ccccc1O[C@H]1CCC[C@@H]([P@](C)[C@H](F)NCC(F)F)C1 | 1.2 |
| CSc1ccccc1O[C@H]1CCC[C@H]([P@](C)[C@H](F)NCC(F)F)C1 | 16.8 |

## C12H14ClF3N2O2S (±1.3 kJ/mol)

| isomer | enthalpy above the lowest of these (kJ/mol) |
| --- | --- |
| O[C@H](O[C@H]1CC[C@@H]2SC[C@]2(C(F)(F)F)C1)c1cn[nH]c1Cl | 0.0 |
| O[C@H](O[C@@H]1CC[C@H]2SC[C@@]2(C(F)(F)F)C1)c1cn[nH]c1Cl | 1.2 |
| O[C@H](O[C@H]1CC[C@H]2SC[C@@]2(C(F)(F)F)C1)c1cn[nH]c1Cl | 6.3 |
| O[C@H](O[C@@H]1CC[C@H]2SC[C@]2(C(F)(F)F)C1)c1cn[nH]c1Cl | 60.6 |

## C7H15NO2S (±2 kJ/mol)

| isomer | enthalpy above the lowest of these (kJ/mol) |
| --- | --- |
| CS(=O)(=O)[C@@H]1CC[C@@H](N)CC1 | 0.0 |
| CS(=O)(=O)[C@H]1CC[C@@H](CN)C1 | 26.2 |